Computed positions (Å), relaxed molecules. Atoms in the order of the SMILES, hydrogens last

## CP(C)[C@@H]1CCC=C1N

atom x y z
C1 2.130 1.698 -0.497
P2 0.525 1.503 0.371
C3 -0.630 1.645 -1.048
C4 0.523 -0.337 0.647
C5 0.574 -1.264 -0.583
C6 -0.861 -1.796 -0.781
C7 -1.519 -1.522 0.543
C8 -0.760 -0.742 1.323
N9 -0.995 -0.313 2.627
H10 2.238 2.734 -0.817
H11 2.943 1.472 0.192
H12 2.213 1.052 -1.371
H13 -0.700 2.691 -1.345
H14 -1.620 1.313 -0.736
H15 -0.312 1.055 -1.909
H16 1.371 -0.510 1.318
H17 0.960 -0.772 -1.475
H18 1.242 -2.098 -0.365
H19 -0.857 -2.857 -1.038
H20 -1.376 -1.278 -1.596
H21 -2.498 -1.894 0.813
H22 -0.635 0.612 2.809
H23 -1.957 -0.390 2.916

## C=Cc1ccc(C2CCC2)[nH]1

atom x y z
C1 -2.539 -2.359 1.507
C2 -1.703 -2.804 0.559
C3 -0.697 -2.029 -0.130
C4 0.182 -2.420 -1.121
C5 0.967 -1.292 -1.469
C6 0.555 -0.236 -0.686
C7 1.045 1.158 -0.606
C8 0.051 2.349 -0.658
C9 0.965 3.094 0.339
C10 1.550 1.727 0.748
N11 -0.454 -0.700 0.119
H12 -3.257 -3.021 1.967
H13 -2.533 -1.334 1.851
H14 -1.758 -3.842 0.256
H15 0.241 -3.411 -1.539
H16 1.751 -1.248 -2.206
H17 1.814 1.295 -1.365
H18 -0.900 2.082 -0.196
H19 -0.143 2.799 -1.628
H20 1.706 3.695 -0.185
H21 0.494 3.700 1.109
H22 2.614 1.653 0.959
H23 0.993 1.291 1.579
H24 -0.946 -0.149 0.796